Calculated reaction thermochemistry (isolated molecules, 298.15 K, ±1.5 to 3 kJ/mol):

reaction                                                                             type                                                            reaction enthalpy (kJ/mol)  ΔG (kJ/mol)
ethane, CC + OCS → CC(O)S + methane, C                                               reverse of the exchange of groups with methane                  -29                         -25
C=CS + water, O → CC(O)S                                                             reverse of the loss of water                                    -54                         -8
OC([SiH3])CCl + hydrogen chloride, Cl → CC(O)[SiH3] + chlorine, ClCl                 reverse of the chlorination of a saturated carbon               126                         123
CC(=O)[SiH3] + hydrogen, [H][H] → CC(O)[SiH3]                                        reverse of the loss of hydrogen from the alcohol                -72                         -33
CC(O)c1ccccc1Cl + hydrogen chloride, Cl → CC(O)c1ccccc1 + chlorine, ClCl             reverse of the chlorination of the aromatic ring                123                         120
CC(O)c1cccc([N+](=O)[O-])c1 + water, O → CC(O)c1ccccc1 + nitric acid, O[N+](=O)[O-]  reverse of the nitration of the aromatic ring with nitric acid  128                         122